# Reaction energies (calculated, gas phase, 298.15 K, from a machine-learned potential, ±0.7 kcal/mol)

reaction	type	ΔH (kcal/mol)
O=C(OCF)C(O)F + methane (C) → CC(=O)OCF + OCF	exchange of groups with methane	0.9
O=C(OCF)C(O)F + methane (C) → CC(O)F + O=COCF	exchange of groups with methane	2.2
O=[N+]([O-])C1CN(O)CCO1 + 3 hydrogen ([H][H]) → NC1CN(O)CCO1 + 2 water (O)	reduction of the nitro group with hydrogen	-113.2
O=[N+]([O-])C1CN(O)CCO1 + chlorine (ClCl) → O=[N+]([O-])C1(Cl)CN(O)CCO1 + hydrogen chloride (Cl)	chlorination of a saturated carbon	-29.1
N#Cc1cnc(F)nc1 + methane (C) → hydrogen cyanide (C#N) + Cc1cnc(F)nc1	exchange of groups with methane	4.9
N#Cc1cnc(F)nc1 + water (O) → NC(=O)c1cnc(F)nc1	addition of water to the C≡N bond	-19.5
CCC(=O)COC(C)=O + hydrogen ([H][H]) → CCC(O)COC(C)=O	hydrogenation of the C=O bond	-15.9
CCC(=O)COC(C)=O + methane (C) → CC(=O)OCC=O + propane (CCC)	exchange of groups with methane	10.9
Oc1c[nH]c(Br)n1 + chlorine (ClCl) → Oc1nc(Br)[nH]c1Cl + hydrogen chloride (Cl)	chlorination of the aromatic ring	-24.5
Oc1c[nH]c(Br)n1 + hydrogen chloride (Cl) → Oc1c[nH]c(Cl)n1 + hydrogen bromide (Br)	exchange of bromine for chlorine	0.7
O=Cc1ccc2cc([N+](=O)[O-])oc2c1 + nitric acid (O[N+](=O)[O-]) → O=Cc1cc([N+](=O)[O-])c2cc([N+](=O)[O-])oc2c1 + water (O)	nitration of the aromatic ring with nitric acid	-26.9
O=Cc1ccc2cc([N+](=O)[O-])oc2c1 + chlorine (ClCl) → O=Cc1cc(Cl)c2cc([N+](=O)[O-])oc2c1 + hydrogen chloride (Cl)	chlorination of the aromatic ring	-28.1
CC(C)C1CCN(CO)CC1 + chlorine (ClCl) → CC(C)C1(Cl)CCN(CO)CC1 + hydrogen chloride (Cl)	chlorination of a saturated carbon	-33.9
CC(C)C1CCN(CO)CC1 → CC(C)C1CCN(C=O)CC1 + hydrogen ([H][H])	loss of hydrogen from the alcohol	0.9
ONc1nc(Cl)c(F)nc1C#COC(F)(F)F + hydrogen ([H][H]) → ONc1nc(Cl)c(F)nc1C=COC(F)(F)F	hydrogenation of the C#C bond to C=C	-57.5
ONc1nc(Cl)c(F)nc1C#COC(F)(F)F + methane (C) → trifluoromethoxyacetylene (C#COC(F)(F)F) + Cc1nc(F)c(Cl)nc1NO	exchange of groups with methane	3.2
C=Cc1cc(CC)ccc1O + hydrogen chloride (Cl) → CCc1ccc(O)c(CCCl)c1	addition of hydrogen chloride to the C=C bond	-13.9
C=Cc1cc(CC)ccc1O + water (O) → CCc1ccc(O)c(C(C)O)c1	addition of water to the C=C bond	-13.3
CC(C)(C)C=S + methane (C) → isobutane (CC(C)C) + CC=S	exchange of groups with methane	4.9
CC(C)(C)C=S + chlorine (ClCl) → CC(C)(C=S)CCl + hydrogen chloride (Cl)	chlorination of a saturated carbon	-27.9
CN(C)c1ccc2cccc(C=O)c2c1 + nitric acid (O[N+](=O)[O-]) → CN(C)c1ccc2ccc([N+](=O)[O-])c(C=O)c2c1 + water (O)	nitration of the aromatic ring with nitric acid	-23.7
CN(C)c1ccc2cccc(C=O)c2c1 + methanol (CO) → COC(O)c1cccc2ccc(N(C)C)cc12	addition of methanol to the carbonyl group	-7.1
CC(=O)Nc1cc(=O)c2ccccc2o1 + chlorine (ClCl) → CC(=O)Nc1cc(=O)c2cc(Cl)ccc2o1 + hydrogen chloride (Cl)	chlorination of the aromatic ring	-28.3
CC(=O)Nc1cc(=O)c2ccccc2o1 + chlorine (ClCl) → CC(=O)Nc1oc2ccccc2c(=O)c1Cl + hydrogen chloride (Cl)	chlorination of the aromatic ring	-24.5